Heats of reaction (calculated, gas phase, 298.15 K, from a machine-learned potential, ±3 kJ/mol)

{"reaction": "C#Cc1ccnc(Cc2ccccc2)n1 + [H][H] (hydrogen) = C=Cc1ccnc(Cc2ccccc2)n1", "type": "hydrogenation of the C#C bond to C=C", "heat_of_reaction_kj_per_mol": -188}
{"reaction": "CCc1cc(OC(C)=O)no1 + O[N+](=O)[O-] (nitric acid) = CCc1onc(OC(C)=O)c1[N+](=O)[O-] + O (water)", "type": "nitration of the aromatic ring with nitric acid", "heat_of_reaction_kj_per_mol": -105}
{"reaction": "FC(F)CCBr + C (methane) = CC(F)F + CCBr (bromoethane)", "type": "exchange of groups with methane", "heat_of_reaction_kj_per_mol": 5}
{"reaction": "COC(=O)CC(C)Cc1ccccc1 + ClCl (chlorine) = CC(CC(=O)OCCl)Cc1ccccc1 + Cl (hydrogen chloride)", "type": "chlorination of a saturated carbon", "heat_of_reaction_kj_per_mol": -119}
{"reaction": "COC(=O)CN=CCF + ClCl (chlorine) = COC(=O)CN=CC(F)Cl + Cl (hydrogen chloride)", "type": "chlorination of a saturated carbon", "heat_of_reaction_kj_per_mol": -123}
{"reaction": "NC(=O)NC1CCC1 + [H][H] (hydrogen) = CCC(C)NC(N)=O", "type": "opening of the four-membered ring with hydrogen", "heat_of_reaction_kj_per_mol": -151}